Computed conformers (gas phase, atoms numbered as in the SMILES, hydrogens last, from a machine-learned potential, ±0.1 kcal/mol):

C/N=C(/CF)C(C)C:

{"conformer": "1", "shape": "N2-C3-C4-F5 132°; N2-C3-C6-C7 144°", "relative_energy_kcal_per_mol": 0.00}
{"conformer": "2", "shape": "N2-C3-C4-F5 109°; N2-C3-C6-C7 -144°", "relative_energy_kcal_per_mol": 1.12}
{"conformer": "3", "shape": "N2-C3-C4-F5 136°; N2-C3-C6-C7 51°", "relative_energy_kcal_per_mol": 2.18}
{"conformer": "4", "shape": "N2-C3-C4-F5 0°; N2-C3-C6-C7 67°", "relative_energy_kcal_per_mol": 4.34}

COc1nsnc1[C@@H](N)SC:

{"conformer": "1", "shape": "C1-O2-C3-N4 -1°; N6-C7-C8-N9 -32°; C7-C8-N9-H16 46°; C7-C8-S10-C11 -66°", "relative_energy_kcal_per_mol": 0.00}
{"conformer": "2", "shape": "C1-O2-C3-N4 2°; N6-C7-C8-N9 136°; C7-C8-N9-H16 60°; C7-C8-S10-C11 68°", "relative_energy_kcal_per_mol": 0.84}
{"conformer": "3", "shape": "C1-O2-C3-N4 1°; N6-C7-C8-N9 -40°; C7-C8-N9-H16 173°; C7-C8-S10-C11 62°", "relative_energy_kcal_per_mol": 1.67}
{"conformer": "4", "shape": "C1-O2-C3-N4 -2°; N6-C7-C8-N9 -26°; C7-C8-N9-H16 51°; C7-C8-S10-C11 168°", "relative_energy_kcal_per_mol": 1.68}